Calculated bonds broken and formed (isolated molecules, 298.15 K, bond dissociation enthalpies in kJ/mol, ±1.8 kJ/mol):

Clc1nnn[nH]1 + N -> Nc1nnn[nH]1 + Cl; broken C-Cl in Clc1nnn[nH]1 418.2, N-H in N 448.6; formed C-N in Nc1nnn[nH]1 479.8, Cl-H in Cl 431.1; ΔH 866.8 - 910.9 = -44.1 kJ/mol

Clc1nnon1 + N -> NCl + c1nnon1; broken Cl-C in Clc1nnon1 421.8, N-H in N 448.6; formed Cl-N in NCl 256.4, C-H in c1nnon1 515.0; ΔH 870.4 - 771.4 = 99.0 kJ/mol